Calculated positions (Å), relaxed molecules. Atoms in the order of the SMILES, hydrogens last

# COC(=O)[C@H](O)[C@H](O)CC(=O)O

Bonds of each atom but hydrogen, with their lengths:
C1: O2 1.437, H13 1.086, H14 1.086, H15 1.083
O2: C1 1.437, C3 1.322
C3: O2 1.322, O4 1.210, C5 1.511
O4: C3 1.210
C5: C3 1.511, O6 1.410, C7 1.536, H16 1.089
O6: C5 1.410, H17 0.966
C7: C5 1.536, O8 1.414, C9 1.525, H18 1.089
O8: C7 1.414, H19 0.962
C9: C7 1.525, C10 1.501, H20 1.089, H21 1.092
C10: C9 1.501, O11 1.206, O12 1.344
O11: C10 1.206
O12: C10 1.344, H22 0.967

Double bonds: C3=O4, C10=O11

Angles: C1–O2–C3 115°, O2–C3–O4 126°, O2–C3–C5 112°, O4–C3–C5 122°, C3–C5–O6 109°, C3–C5–C7 113°, O6–C5–C7 109°, C5–C7–O8 107°, C5–C7–C9 113°, O8–C7–C9 110°, C7–C9–C10 115°, C9–C10–O11 126°, C9–C10–O12 111°, O11–C10–O12 123°

C1: at (2.850, 0.021, -1.052)
O2: at (2.010, 0.484, 0.018)
C3: at (1.146, -0.408, 0.472)
O4: at (1.096, -1.571, 0.141)
C5: at (0.185, 0.181, 1.478)
O6: at (-0.365, -0.853, 2.264)
C7: at (-0.955, 0.968, 0.815)
O8: at (-1.766, 1.491, 1.848)
C9: at (-1.807, 0.122, -0.125)
C10: at (-1.205, -0.107, -1.481)
O11: at (-0.249, 0.470, -1.936)
O12: at (-1.887, -1.036, -2.172)
H13: at (2.231, -0.244, -1.904)
H14: at (3.428, -0.839, -0.727)
H15: at (3.497, 0.856, -1.290)
H16: at (0.723, 0.871, 2.127)
H17: at (-0.172, -1.678, 1.799)
H18: at (-0.538, 1.817, 0.276)
H19: at (-1.961, 0.759, 2.441)
H20: at (-2.055, -0.839, 0.323)
H21: at (-2.752, 0.646, -0.282)
H22: at (-1.454, -1.110, -3.033)

# COC/C=C/C=C/C=C\OC(F)(F)F

Bonds of each atom but hydrogen, with their lengths:
C1: O2 1.412, H15 1.096, H16 1.085, H17 1.092
O2: C1 1.412, C3 1.416
C3: O2 1.416, C4 1.495, H18 1.096, H19 1.090
C4: C3 1.495, C5 1.340, H20 1.087
C5: C4 1.340, C6 1.447, H21 1.086
C6: C5 1.447, C7 1.347, H22 1.087
C7: C6 1.347, C8 1.445, H23 1.083
C8: C7 1.445, C9 1.334, H24 1.081
C9: C8 1.334, O10 1.387, H25 1.078
O10: C9 1.387, C11 1.347
C11: O10 1.347, F12 1.316, F13 1.333, F14 1.335
F12: C11 1.316
F13: C11 1.333
F14: C11 1.335

Double bonds: C4=C5, C6=C7, C8=C9

Angles: C1–O2–C3 112°, O2–C3–C4 113°, C3–C4–C5 124°, C4–C5–C6 124°, C5–C6–C7 124°, C6–C7–C8 123°, C7–C8–C9 125°, C8–C9–O10 120°, C9–O10–C11 116°, O10–C11–F12 108°, O10–C11–F13 112°, O10–C11–F14 112°, F12–C11–F13 109°, F12–C11–F14 109°, F13–C11–F14 107°

C1: at (3.986, -0.286, 2.149)
O2: at (3.749, -1.673, 2.265)
C3: at (2.903, -2.158, 1.238)
C4: at (1.491, -1.689, 1.388)
C5: at (0.827, -1.004, 0.447)
C6: at (-0.542, -0.556, 0.587)
C7: at (-1.200, 0.133, -0.365)
C8: at (-2.564, 0.585, -0.209)
C9: at (-3.247, 1.273, -1.126)
O10: at (-2.641, 1.597, -2.331)
C11: at (-3.409, 2.270, -3.209)
F12: at (-2.689, 2.499, -4.287)
F13: at (-4.498, 1.584, -3.557)
F14: at (-3.828, 3.439, -2.718)
H15: at (4.468, -0.052, 1.193)
H16: at (4.650, -0.009, 2.961)
H17: at (3.062, 0.292, 2.224)
H18: at (3.289, -1.866, 0.255)
H19: at (2.951, -3.244, 1.316)
H20: at (1.002, -1.927, 2.329)
H21: at (1.331, -0.760, -0.484)
H22: at (-1.049, -0.795, 1.518)
H23: at (-0.697, 0.369, -1.295)
H24: at (-3.082, 0.362, 0.713)
H25: at (-4.263, 1.612, -1.001)

# CCCC(=O)C(=O)CNC(C)=O

Bonds of each atom but hydrogen, with their lengths:
C1: C2 1.521, H13 1.088, H14 1.091, H15 1.091
C2: C1 1.521, C3 1.517, H16 1.091, H17 1.091
C3: C2 1.517, C4 1.501, H18 1.093, H19 1.093
C4: C3 1.501, O5 1.209, C6 1.535
O5: C4 1.209
C6: C4 1.535, O7 1.211, C8 1.503
O7: C6 1.211
C8: C6 1.503, N9 1.434, H20 1.092, H21 1.092
N9: C8 1.434, C10 1.357, H22 1.005
C10: N9 1.357, C11 1.509, O12 1.218
C11: C10 1.509, H23 1.087, H24 1.087, H25 1.088
O12: C10 1.218

Double bonds: C4=O5, C6=O7, C10=O12

Angles: C1–C2–C3 112°, C2–C3–C4 113°, C3–C4–O5 125°, C3–C4–C6 117°, O5–C4–C6 119°, C4–C6–O7 120°, C4–C6–C8 116°, O7–C6–C8 123°, C6–C8–N9 109°, C8–N9–C10 121°, N9–C10–C11 116°, N9–C10–O12 122°, C11–C10–O12 123°

C1: at (1.755, 4.208, 1.535)
C2: at (1.929, 2.967, 0.673)
C3: at (0.743, 2.029, 0.796)
C4: at (0.881, 0.790, -0.040)
O5: at (1.826, 0.540, -0.751)
C6: at (-0.275, -0.217, 0.027)
O7: at (-1.241, 0.002, 0.723)
C8: at (-0.127, -1.455, -0.812)
N9: at (-1.282, -2.287, -0.639)
C10: at (-1.387, -3.474, -1.289)
C11: at (-2.653, -4.253, -1.030)
O12: at (-0.510, -3.876, -2.032)
H13: at (2.613, 4.871, 1.448)
H14: at (0.868, 4.770, 1.239)
H15: at (1.642, 3.943, 2.587)
H16: at (2.838, 2.435, 0.956)
H17: at (2.057, 3.248, -0.373)
H18: at (-0.191, 2.520, 0.511)
H19: at (0.584, 1.714, 1.831)
H20: at (0.794, -1.969, -0.530)
H21: at (0.015, -1.164, -1.855)
H22: at (-2.006, -1.954, -0.026)
H23: at (-3.328, -3.751, -0.341)
H24: at (-2.384, -5.226, -0.627)
H25: at (-3.158, -4.414, -1.980)

# C=C[C@H](CC(=O)O)O/C=C/CC(=O)O

Bonds of each atom but hydrogen, with their lengths:
C1: C2 1.330, H15 1.081, H16 1.079
C2: C1 1.330, C3 1.497, H17 1.084
C3: C2 1.497, C4 1.527, O8 1.437, H18 1.095
C4: C3 1.527, C5 1.508, H19 1.089, H20 1.088
C5: C4 1.508, O6 1.208, O7 1.333
O6: C5 1.208
O7: C5 1.333, H21 0.975
O8: C3 1.437, C9 1.362
C9: O8 1.362, C10 1.330, H22 1.086
C10: C9 1.330, C11 1.491, H23 1.081
C11: C10 1.491, C12 1.509, H24 1.091, H25 1.092
C12: C11 1.509, O13 1.207, O14 1.343
O13: C12 1.207
O14: C12 1.343, H26 0.965

Double bonds: C1=C2, C5=O6, C9=C10, C12=O13

Angles: C1–C2–C3 126°, C2–C3–C4 114°, C2–C3–O8 106°, C4–C3–O8 110°, C3–C4–C5 109°, C4–C5–O6 123°, C4–C5–O7 113°, O6–C5–O7 124°, C3–O8–C9 114°, O8–C9–C10 122°, C9–C10–C11 121°, C10–C11–C12 113°, C11–C12–O13 127°, C11–C12–O14 111°, O13–C12–O14 122°

C1: at (-3.409, -0.500, -2.569)
C2: at (-2.122, -0.807, -2.430)
C3: at (-1.333, -0.724, -1.160)
C4: at (-2.069, -0.047, -0.006)
C5: at (-1.154, 0.021, 1.191)
O6: at (-0.737, -0.958, 1.763)
O7: at (-0.804, 1.270, 1.498)
O8: at (-0.131, -0.004, -1.477)
C9: at (0.935, -0.325, -0.692)
C10: at (1.798, 0.590, -0.260)
C11: at (2.950, 0.221, 0.612)
C12: at (2.805, 0.732, 2.024)
O13: at (1.824, 1.234, 2.516)
O14: at (3.935, 0.554, 2.727)
H15: at (-4.007, -0.135, -1.746)
H16: at (-3.901, -0.610, -3.523)
H17: at (-1.553, -1.160, -3.282)
H18: at (-1.050, -1.733, -0.843)
H19: at (-2.936, -0.649, 0.261)
H20: at (-2.385, 0.951, -0.301)
H21: at (-0.024, 1.230, 2.081)
H22: at (1.029, -1.377, -0.438)
H23: at (1.625, 1.632, -0.490)
H24: at (3.904, 0.589, 0.232)
H25: at (3.051, -0.864, 0.687)
H26: at (3.756, 0.871, 3.621)